## Computed heats of reaction (isolated molecules, 298.15 K, ±0.4 to 1 kcal/mol)

reaction	type	reaction enthalpy (kcal/mol)
NC(=O)C1CCCC1Cc1ccccc1 + C = CC1CCCC1Cc1ccccc1 + NC=O	exchange of groups with methane	11.0
NC(=O)C1CCCC1Cc1ccccc1 + C = CC1CCCC1C(N)=O + Cc1ccccc1	exchange of groups with methane	5.4
NC(=O)C1CCCC1Cc1ccccc1 + ClCl = NC(=O)C1CC(Cl)CC1Cc1ccccc1 + Cl	chlorination of a saturated carbon	-30.1
NC(=O)C1CCCC1Cc1ccccc1 + O[N+](=O)[O-] = NC(=O)C1CCCC1Cc1ccccc1[N+](=O)[O-] + O	nitration of the aromatic ring with nitric acid	-27.3
O=C(Br)CS + ClCl = O=C(Br)C(S)Cl + Cl	chlorination of a saturated carbon	-23.9
O=C(Br)CS + Cl = O=C(Cl)CS + Br	exchange of bromine for chlorine	1.2
O=C(Br)CS + C = CCS + O=CBr	exchange of groups with methane	8.6
O=C(Br)CS + C = CC(=O)Br + CS	exchange of groups with methane	0.6
COC(=O)CCC(=O)c1ccc(OC)cc1 + O[N+](=O)[O-] = COC(=O)CCC(=O)c1ccc(OC)cc1[N+](=O)[O-] + O	nitration of the aromatic ring with nitric acid	-25.3
COC(=O)CCC(=O)c1ccc(OC)cc1 + C#N = COC(=O)CCC(O)(C#N)c1ccc(OC)cc1	addition of hydrogen cyanide to the carbonyl group	-7.4
COC(=O)CCC(=O)c1ccc(OC)cc1 + ClCl = COC(=O)CCC(=O)c1ccc(OC)c(Cl)c1 + Cl	chlorination of the aromatic ring	-27.2
COC(=O)CCC(=O)c1ccc(OC)cc1 + ClCl = COC(=O)CCC(=O)c1ccc(OC)cc1Cl + Cl	chlorination of the aromatic ring	-25.3
C[N+](C)([O-])CCO = C=C[N+](C)(C)[O-] + O	loss of water	16.2
C[N+](C)([O-])CCO + C = CC[N+](C)(C)[O-] + CO	exchange of groups with methane	10.8
C[N+](C)([O-])CCO + ClCl = C[N+](C)([O-])C(Cl)CO + Cl	chlorination of a saturated carbon	-29.5
C[N+](C)([O-])CCO + C = CCO + C[N+](C)(C)[O-]	exchange of groups with methane	9.4